# Reaction thermochemistry, computed (gas phase, 298.15 K, ±3 kJ/mol)

reaction	type	reaction enthalpy (kJ/mol)	Gibbs energy of reaction (kJ/mol)
O=C=CCOc1ccc(Cl)cc1 + Cl -> O=C=CCOc1ccccc1 + ClCl	reverse of the chlorination of the aromatic ring	120.5	118.9
O=C=CCOc1ccccc1[N+](=O)[O-] + O -> O=C=CCOc1ccccc1 + O[N+](=O)[O-]	reverse of the nitration of the aromatic ring with nitric acid	105.4	99.8
O=C=CCOc1cccc(Cl)c1 + Cl -> O=C=CCOc1ccccc1 + ClCl	reverse of the chlorination of the aromatic ring	123.1	120.6
CC=C=O + COc1ccccc1 -> O=C=CCOc1ccccc1 + C	reverse of the exchange of groups with methane	-21.1	-10.6
C=C=O + CCS -> O=C=CCS + C	reverse of the exchange of groups with methane	-1.6	2.5
CC=C=O + CS -> O=C=CCS + C	reverse of the exchange of groups with methane	-12.4	-4.4
O=C=CC(S)Cl + Cl -> O=C=CCS + ClCl	reverse of the chlorination of a saturated carbon	113.1	110.6
CC=C=O + C[SiH3] -> O=C=CC[SiH3] + C	reverse of the exchange of groups with methane	0.8	5.6
C=C=O + CC[SiH3] -> O=C=CC[SiH3] + C	reverse of the exchange of groups with methane	-4.7	-0.3
O=C=CC([SiH3])Cl + Cl -> O=C=CC[SiH3] + ClCl	reverse of the chlorination of a saturated carbon	116.2	113.9
O=C=CCc1ccc(Cl)c(Cl)c1 + Cl -> O=C=CCc1ccc(Cl)cc1 + ClCl	reverse of the chlorination of the aromatic ring	114.2	111.3
C=C=O + CCc1ccc(Cl)cc1 -> O=C=CCc1ccc(Cl)cc1 + C	reverse of the exchange of groups with methane	-2.4	3.8
O=C=CCc1ccc(Cl)cc1[N+](=O)[O-] + O -> O=C=CCc1ccc(Cl)cc1 + O[N+](=O)[O-]	reverse of the nitration of the aromatic ring with nitric acid	113.0	105.4
O=C=CCc1ccc(Cl)cc1Cl + Cl -> O=C=CCc1ccc(Cl)cc1 + ClCl	reverse of the chlorination of the aromatic ring	122.5	118.7
C=C=O + CCc1ccc(F)cc1 -> O=C=CCc1ccc(F)cc1 + C	reverse of the exchange of groups with methane	-2.8	3.3
O=C=CCc1ccc(F)cc1Cl + Cl -> O=C=CCc1ccc(F)cc1 + ClCl	reverse of the chlorination of the aromatic ring	121.5	118.6
O=C=CCc1ccc(F)cc1[N+](=O)[O-] + O -> O=C=CCc1ccc(F)cc1 + O[N+](=O)[O-]	reverse of the nitration of the aromatic ring with nitric acid	113.2	105.5
O=C=CCc1ccc(F)c(Cl)c1 + Cl -> O=C=CCc1ccc(F)cc1 + ClCl	reverse of the chlorination of the aromatic ring	111.9	109.2
C=CC(=N)COc1ccccc1 -> C#CC(=N)COc1ccccc1 + [H][H]	reverse of the hydrogenation of the C#C bond to C=C	185.6	147.3
C#CC(C)=N + COc1ccccc1 -> C#CC(=N)COc1ccccc1 + C	reverse of the exchange of groups with methane	-10.9	0.2
C#CC(=N)COc1cccc([N+](=O)[O-])c1 + O -> C#CC(=N)COc1ccccc1 + O[N+](=O)[O-]	reverse of the nitration of the aromatic ring with nitric acid	126.0	119.2
C#CC(N)COc1ccccc1 -> C#CC(=N)COc1ccccc1 + [H][H]	reverse of the hydrogenation of the C=N bond	93.7	58.8